**Geometry, calculated (isolated molecules, Å, at the energy minimum)**

20
C5H7NO7
O 0.7048 -1.0443 -1.1051
H -1.2260 0.2349 2.4971
O -0.4228 1.5141 1.0803
O 2.7057 0.6518 -0.3655
C 0.7844 0.9832 1.0162
H 2.8283 0.2039 0.4828
C -0.2023 -1.8680 -1.7487
C 1.3902 1.1023 -0.3795
O -2.3467 -2.6576 -1.4564
C 0.5109 0.2893 -1.3181
H -0.5545 1.7522 3.1402
O -1.6268 -1.2227 0.0104
C -1.1122 1.3012 2.3249
H 1.3355 2.1368 -0.7159
H 0.1805 -2.8808 -1.7416
O 1.3712 0.4352 1.9139
H -0.4635 -1.5278 -2.7454
O -0.2698 0.7303 -2.1071
N -1.5100 -1.9106 -0.9844
H -2.0770 1.7766 2.2018
SMILES: COC(=O)[C@@H](O)C(=O)OC[N+](=O)[O-]